**Calculated reaction energies (isolated molecules, 298.15 K, ±0.03 eV)**

| reaction | heat of reaction (eV) |
| --- | --- |
| NC(Cl)B(O)O + hydrogen chloride (Cl) ⇌ NCB(O)O + chlorine (ClCl) | 1.415 |
| O=C(C[N+](=O)[O-])CS(=O)(=O)CCl + hydrogen chloride (Cl) ⇌ CS(=O)(=O)CC(=O)C[N+](=O)[O-] + chlorine (ClCl) | 0.932 |
| CN=C(C[N+](=O)[O-])CS(C)(=O)=O + water (O) ⇌ CS(=O)(=O)CC(=O)C[N+](=O)[O-] + methylamine (CN) | 0.186 |